Heats of reaction, calculated (gas phase, 298.15 K, ±2 to 5 kJ/mol)

reaction	reaction enthalpy (kJ/mol)	ΔG (kJ/mol)	log10 K
O=C(c1c(F)cnc(Br)c1C(F)F)C(COB(O)O)C(O)C(F)F + ClCl -> O=C(c1c(F)cnc(Br)c1C(F)(F)Cl)C(COB(O)O)C(O)C(F)F + Cl	-108	-101	17.7
CC#CC(=N)CCN + [H][H] -> CC#CC(N)CCN	-75	-41	7.1